Relaxed molecules, computed positions (Å). Atoms in the order of the SMILES, hydrogens last

C1: at (-1.790, 0.009, 1.755)
C2: at (-1.275, 1.424, 1.654)
O3: at (-1.598, 2.273, 2.458)
C4: at (-0.325, 1.760, 0.528)
C5: at (1.015, 1.047, 0.620)
C6: at (0.845, 0.360, -0.517)
C7: at (1.646, -0.658, -1.241)
C8: at (0.959, -2.000, -1.271)
O9: at (-0.069, -2.278, -0.714)
O10: at (1.651, -2.886, -2.013)
C11: at (-0.504, 0.976, -0.817)
H12: at (-1.106, -0.715, 1.318)
H13: at (-1.985, -0.225, 2.798)
H14: at (-2.734, -0.053, 1.212)
H15: at (-0.274, 2.844, 0.434)
H16: at (1.801, 1.089, 1.361)
H17: at (2.622, -0.794, -0.773)
H18: at (1.835, -0.360, -2.274)
H19: at (1.161, -3.717, -1.976)
H20: at (-0.533, 1.625, -1.692)
H21: at (-1.342, 0.282, -0.852)

Bonds of each atom but hydrogen, with their lengths:
C1: C2 1.509, H12 1.088, H13 1.087, H14 1.091
C2: C1 1.509, O3 1.213, C4 1.511
O3: C2 1.213
C4: C2 1.511, C5 1.521, C11 1.567, H15 1.089
C5: C4 1.521, C6 1.339, H16 1.081
C6: C5 1.339, C7 1.484, C11 1.513
C7: C6 1.484, C8 1.508, H17 1.091, H18 1.092
C8: C7 1.508, O9 1.202, O10 1.347
O9: C8 1.202
O10: C8 1.347, H19 0.965
C11: C4 1.567, C6 1.513, H20 1.090, H21 1.089

Double bonds: C2=O3, C5=C6, C8=O9

SMILES: CC(=O)[C@H]1C=C(CC(=O)O)C1

C1: at (-2.945, -2.340, -1.656)
C2: at (-2.576, -1.176, -1.127)
C3: at (-1.141, -0.760, -0.985)
S4: at (-0.812, -0.560, 0.794)
C5: at (0.838, -0.011, 0.753)
C6: at (1.528, 0.336, 1.845)
C7: at (2.937, 0.779, 1.692)
N8: at (3.555, 1.112, 2.860)
O9: at (3.496, 0.863, 0.614)
C10: at (-0.877, 0.497, -1.819)
N11: at (-1.241, 1.675, -1.256)
O12: at (-0.431, 0.393, -2.942)
H13: at (-2.213, -3.055, -2.003)
H14: at (-3.988, -2.597, -1.759)
H15: at (-3.318, -0.463, -0.789)
H16: at (-0.488, -1.534, -1.382)
H17: at (1.331, 0.041, -0.212)
H18: at (1.084, 0.304, 2.832)
H19: at (4.531, 1.339, 2.822)
H20: at (3.135, 0.916, 3.748)
H21: at (-1.393, 1.729, -0.266)
H22: at (-1.015, 2.514, -1.761)

Bonds of each atom but hydrogen, with their lengths:
C1: C2 1.331, H13 1.080, H14 1.079
C2: C1 1.331, C3 1.501, H15 1.083
C3: C2 1.501, S4 1.820, C10 1.531, H16 1.088
S4: C3 1.820, C5 1.739
C5: S4 1.739, C6 1.338, H17 1.085
C6: C5 1.338, C7 1.485, H18 1.083
C7: C6 1.485, N8 1.363, O9 1.217
N8: C7 1.363, H19 1.003, H20 1.002
O9: C7 1.217
C10: C3 1.531, N11 1.355, O12 1.213
N11: C10 1.355, H21 1.003, H22 1.005
O12: C10 1.213

Double bonds: C1=C2, C5=C6, C7=O9, C10=O12

SMILES: C=C[C@H](S/C=C/C(N)=O)C(N)=O